Computed conformers (isolated molecules, atoms numbered as in the SMILES, hydrogens last, ±0.004 eV):

C#CCC/N=C/CCl

conformer  shape                                                   relative energy (eV)
1          C2-C3-C4-N5 -66°; C3-C4-N5-C6 110°; N5-C6-C7-Cl8 -126°  0.000
2          C2-C3-C4-N5 -66°; C3-C4-N5-C6 110°; N5-C6-C7-Cl8 126°   0.012
3          C2-C3-C4-N5 178°; C3-C4-N5-C6 122°; N5-C6-C7-Cl8 124°   0.019

C#CCC/N=C\CCl

conformer  shape                                                   relative energy (eV)
1          C2-C3-C4-N5 -69°; C3-C4-N5-C6 101°; N5-C6-C7-Cl8 121°   0.000
2          C2-C3-C4-N5 -68°; C3-C4-N5-C6 104°; N5-C6-C7-Cl8 -144°  0.010
3          C2-C3-C4-N5 179°; C3-C4-N5-C6 -166°; N5-C6-C7-Cl8 120°  0.046
4          C2-C3-C4-N5 -176°; C3-C4-N5-C6 -89°; N5-C6-C7-Cl8 119°  0.060

C#CCC/N=C/c1ccc([N+](=O)[O-])cc1

conformer  shape                                                                         relative energy (eV)
1          C2-C3-C4-N5 67°; C3-C4-N5-C6 -107°; N5-C6-C7-C8 3°; C9-C10-N11-O12 1°         0.000
2          C2-C3-C4-N5 177°; C3-C4-N5-C6 123°; N5-C6-C7-C8 -180°; C9-C10-N11-O12 -179°   0.021
3          C2-C3-C4-N5 -64°; C3-C4-N5-C6 -121°; N5-C6-C7-C8 -178°; C9-C10-N11-O12 -179°  0.070
4          C2-C3-C4-N5 180°; C3-C4-N5-C6 -179°; N5-C6-C7-C8 0°; C9-C10-N11-O12 179°      0.087

C#CC/N=C\C#CC

conformer  shape              relative energy (eV)
1          C2-C3-N4-C5 91°    0.000
2          C2-C3-N4-C5 -180°  0.016
3          C2-C3-N4-C5 -179°  0.018

C#CC/N=C/C(=O)OC

conformer  shape                                                   relative energy (eV)
1          C2-C3-N4-C5 120°; N4-C5-C6-O7 179°; C5-C6-O8-C9 180°    0.000
2          C2-C3-N4-C5 119°; N4-C5-C6-O7 -1°; C5-C6-O8-C9 -180°    0.039
3          C2-C3-N4-C5 179°; N4-C5-C6-O7 -179°; C5-C6-O8-C9 -180°  0.079
4          C2-C3-N4-C5 118°; N4-C5-C6-O7 -144°; C5-C6-O8-C9 9°     0.279

C#CC/N=C\CC#N

conformer  shape                                 relative energy (eV)
1          C2-C3-N4-C5 66°; N4-C5-C6-C7 159°     0.000
2          C2-C3-N4-C5 65°; N4-C5-C6-C7 -123°    0.031
3          C2-C3-N4-C5 -157°; N4-C5-C6-C7 -176°  0.075